Acidities, calculated (isolated molecules, 298.15 K, machine-learned potential, ±2 kJ/mol):

C#CC(COC(C)=O)C(=O)NCCl

| ion formed | atom | deprotonation enthalpy (kJ/mol) |
| --- | --- | --- |
| C#C[C-](COC(C)=O)C(=O)NCCl | C | 1426.3 |
| C#CC(COC(C)=O)C(=O)[N-]CCl | N | 1427.9 |
| C#CC(COC([CH2-])=O)C(=O)NCCl | C | 1474.2 |
| [C-]#CC(COC(C)=O)C(=O)NCCl | C | 1498.2 |

C#Cc1nc(CN)c[nH]1

| ion formed | atom | deprotonation enthalpy (kJ/mol) |
| --- | --- | --- |
| C#Cc1nc(CN)c[n-]1 | N | 1419.2 |
| [C-]#Cc1nc(CN)c[nH]1 | C | 1523.9 |
| C#Cc1nc(C[NH-])c[nH]1 | N | 1642.3 |

N#CCc1cccc(CCO)c1

| ion formed | atom | deprotonation enthalpy (kJ/mol) |
| --- | --- | --- |
| N#C[CH-]c1cccc(CCO)c1 | C | 1458.7 |
| N#CCc1cccc(CC[O-])c1 | O | 1524.1 |

Cc1ccc(O)c(B(O)O)c1

| ion formed | atom | deprotonation enthalpy (kJ/mol) |
| --- | --- | --- |
| Cc1ccc([O-])c(B(O)O)c1 | O | 1402.0 |
| Cc1ccc(O)c(B([O-])O)c1 | O | 1406.7 |